Conformers (computed, isolated molecules, atoms numbered as in the SMILES, hydrogens last, ±0.4 kJ/mol)

C=C[C@@H](Br)NC(=O)c1ccccc1:

conformer: shape | relative energy (kJ/mol)
1: C1-C2-C3-Br4 -133°; C2-C3-N5-C6 152°; C3-N5-C6-O7 -9°; N5-C6-C8-C9 -162° | 0.00
2: C1-C2-C3-Br4 -134°; C2-C3-N5-C6 143°; C3-N5-C6-O7 -12°; N5-C6-C8-C9 151° | 1.03
3: C1-C2-C3-Br4 -133°; C2-C3-N5-C6 150°; C3-N5-C6-O7 -10°; N5-C6-C8-C9 -7° | 1.60
4: C1-C2-C3-Br4 112°; C2-C3-N5-C6 150°; C3-N5-C6-O7 -9°; N5-C6-C8-C9 152° | 3.97

C=C[C@@H](C#N)NC(=O)c1ccccc1:

1: C1-C2-C3-C4 -1°; C2-C3-N6-C7 84°; C3-N6-C7-O8 6°; N6-C7-C9-C10 -24° | 0.00
2: C1-C2-C3-C4 -3°; C2-C3-N6-C7 142°; C3-N6-C7-O8 -7°; N6-C7-C9-C10 21° | 0.28
3: C1-C2-C3-C4 0°; C2-C3-N6-C7 104°; C3-N6-C7-O8 2°; N6-C7-C9-C10 21° | 1.78
4: C1-C2-C3-C4 -134°; C2-C3-N6-C7 119°; C3-N6-C7-O8 -2°; N6-C7-C9-C10 22° | 4.59
5: C1-C2-C3-C4 131°; C2-C3-N6-C7 84°; C3-N6-C7-O8 8°; N6-C7-C9-C10 160° | 4.69

C=C[C@@H](CC)NC(=O)c1ccccc1:

1: C1-C2-C3-C4 -135°; C2-C3-C4-C5 -174°; C2-C3-N6-C7 126°; C3-N6-C7-O8 0°; N6-C7-C9-C10 156° | 0.00
2: C1-C2-C3-C4 -3°; C2-C3-C4-C5 -176°; C2-C3-N6-C7 126°; C3-N6-C7-O8 0°; N6-C7-C9-C10 156° | 1.09
3: C1-C2-C3-C4 121°; C2-C3-C4-C5 -68°; C2-C3-N6-C7 158°; C3-N6-C7-O8 5°; N6-C7-C9-C10 -23° | 1.67
4: C1-C2-C3-C4 131°; C2-C3-C4-C5 -62°; C2-C3-N6-C7 81°; C3-N6-C7-O8 7°; N6-C7-C9-C10 -22° | 2.69
5: C1-C2-C3-C4 -138°; C2-C3-C4-C5 -66°; C2-C3-N6-C7 144°; C3-N6-C7-O8 -5°; N6-C7-C9-C10 155° | 4.00

C=C[C@@H](F)NC(=O)c1ccccc1:

1: C1-C2-C3-F4 -2°; C2-C3-N5-C6 153°; C3-N5-C6-O7 -8°; N5-C6-C8-C9 19° | 0.00
2: C1-C2-C3-F4 -143°; C2-C3-N5-C6 153°; C3-N5-C6-O7 -9°; N5-C6-C8-C9 -160° | 1.31
3: C1-C2-C3-F4 -143°; C2-C3-N5-C6 147°; C3-N5-C6-O7 -7°; N5-C6-C8-C9 177° | 2.71
4: C1-C2-C3-F4 120°; C2-C3-N5-C6 153°; C3-N5-C6-O7 -5°; N5-C6-C8-C9 -158° | 3.67
5: C1-C2-C3-F4 121°; C2-C3-N5-C6 141°; C3-N5-C6-O7 -3°; N5-C6-C8-C9 -27° | 4.24